# Conformers, calculated (gas phase, atoms numbered as in the SMILES, hydrogens last, from a machine-learned potential, ±0.4 kJ/mol)

## COC(=O)CO/C=C/N(C)C

| conformer | shape | ΔE (kJ/mol) |
| --- | --- | --- |
| 1 | C1-O2-C3-O4 2°; O2-C3-C5-O6 31°; C3-C5-O6-C7 71°; C5-O6-C7-C8 -4°; C7-C8-N9-C10 -6° | 0.00 |
| 2 | C1-O2-C3-O4 0°; O2-C3-C5-O6 -175°; C3-C5-O6-C7 -73°; C5-O6-C7-C8 -131°; C7-C8-N9-C10 -9° | 0.05 |
| 3 | C1-O2-C3-O4 1°; O2-C3-C5-O6 -173°; C3-C5-O6-C7 79°; C5-O6-C7-C8 -114°; C7-C8-N9-C10 -7° | 1.20 |
| 4 | C1-O2-C3-O4 2°; O2-C3-C5-O6 -164°; C3-C5-O6-C7 72°; C5-O6-C7-C8 3°; C7-C8-N9-C10 135° | 1.47 |
| 5 | C1-O2-C3-O4 3°; O2-C3-C5-O6 31°; C3-C5-O6-C7 69°; C5-O6-C7-C8 -126°; C7-C8-N9-C10 139° | 3.49 |

## COC(=O)n1cc(S(C)(=O)=O)c(C(N)=O)c1C(N)=O

| conformer | shape | ΔE (kJ/mol) |
| --- | --- | --- |
| 1 | C1-O2-C3-O4 -16°; O2-C3-N5-C6 108°; C6-C7-S8-C9 112°; C7-C12-C13-N14 -19°; C12-C13-N14-H27 -10°; hydrogen bond N14-H···O11 1.85 Å; hydrogen bond N18-H···O15 1.73 Å | 0.00 |
| 2 | C1-O2-C3-O4 -1°; O2-C3-N5-C6 47°; C6-C7-S8-C9 115°; C7-C12-C13-N14 -29°; C12-C13-N14-H27 -180°; hydrogen bond N14-H···O10 1.91 Å; hydrogen bond N18-H···O15 1.82 Å | 0.36 |
| 3 | C1-O2-C3-O4 -15°; O2-C3-N5-C6 136°; C6-C7-S8-C9 2°; C7-C12-C13-N14 34°; C12-C13-N14-H27 -174°; hydrogen bond N14-H···O11 1.96 Å; hydrogen bond N18-H···O15 1.81 Å | 8.65 |

## C[Si](C)(C)C[C@@](N)(O)Cl

| conformer | shape | ΔE (kJ/mol) |
| --- | --- | --- |
| 1 | C1-Si2-C5-C6 -165°; Si2-C5-C6-N7 -55°; C5-C6-N7-H21 -56°; C5-C6-O8-H23 68° | 0.00 |
| 2 | C1-Si2-C5-C6 168°; Si2-C5-C6-N7 -179°; C5-C6-N7-H21 48°; C5-C6-O8-H23 -168° | 7.19 |
| 3 | C1-Si2-C5-C6 82°; Si2-C5-C6-N7 -53°; C5-C6-N7-H21 -53°; C5-C6-O8-H23 -77° | 7.51 |
| 4 | C1-Si2-C5-C6 -77°; Si2-C5-C6-N7 -179°; C5-C6-N7-H21 -52°; C5-C6-O8-H23 -177° | 8.23 |
| 5 | C1-Si2-C5-C6 -64°; Si2-C5-C6-N7 53°; C5-C6-N7-H21 47°; C5-C6-O8-H23 -171° | 11.64 |

## CC(=O)Nc1nc(C(C)C)ncc1Sc1nc[nH]n1

| conformer | shape | ΔE (kJ/mol) |
| --- | --- | --- |
| 1 | C1-C2-N4-C5 1°; C2-N4-C5-N6 -7°; N6-C7-C8-C9 58°; C12-C13-S14-C15 107°; C13-S14-C15-N16 178° | 0.00 |
| 2 | C1-C2-N4-C5 -1°; C2-N4-C5-N6 13°; N6-C7-C8-C9 -63°; C12-C13-S14-C15 -112°; C13-S14-C15-N16 11° | 0.97 |
| 3 | C1-C2-N4-C5 1°; C2-N4-C5-N6 13°; N6-C7-C8-C9 67°; C12-C13-S14-C15 -114°; C13-S14-C15-N16 21° | 1.15 |
| 4 | C1-C2-N4-C5 13°; C2-N4-C5-N6 18°; N6-C7-C8-C9 119°; C12-C13-S14-C15 110°; C13-S14-C15-N16 58°; hydrogen bond N4-H···N16 2.09 Å | 3.88 |

## CC[C@@H]1C[C@@]2(C(F)F)SCCC[C@@H]12

| conformer | shape | ΔE (kJ/mol) |
| --- | --- | --- |
| 1 | C1-C2-C3-C4 -69°; C4-C5-C6-F7 -165°; C4 on C5 axial; C6 on C5 axial; C3 on C13 axial | 0.00 |
| 2 | C1-C2-C3-C4 174°; C4-C5-C6-F7 -48°; C4 on C5 axial; C6 on C5 axial; C3 on C13 axial | 0.94 |
| 3 | C1-C2-C3-C4 56°; C4-C5-C6-F7 -166°; C4 on C5 axial; C6 on C5 axial; C3 on C13 axial | 5.01 |
| 4 | C1-C2-C3-C4 -69°; C4-C5-C6-F7 58°; C4 on C5 axial; C6 on C5 axial; C3 on C13 axial | 6.34 |
| 5 | C1-C2-C3-C4 175°; C4-C5-C6-F7 -59°; C4 on C5 axial; C6 on C5 axial; C3 on C13 axial | 7.49 |

## CC[C@@H]1C[C@]2(C(F)F)SCCC[C@@H]12

| conformer | shape | ΔE (kJ/mol) |
| --- | --- | --- |
| 1 | C1-C2-C3-C4 171°; C4-C5-C6-F7 55°; C4 on C5 equatorial; C6 on C5 axial; C3 on C13 equatorial | 0.00 |
| 2 | C1-C2-C3-C4 -70°; C4-C5-C6-F7 -63°; C4 on C5 equatorial; C6 on C5 axial; C3 on C13 equatorial | 0.36 |
| 3 | C1-C2-C3-C4 171°; C4-C5-C6-F7 45°; C4 on C5 equatorial; C6 on C5 axial; C3 on C13 equatorial | 2.71 |
| 4 | C1-C2-C3-C4 -70°; C4-C5-C6-F7 163°; C4 on C5 equatorial; C6 on C5 axial; C3 on C13 equatorial | 2.94 |
| 5 | C1-C2-C3-C4 52°; C4-C5-C6-F7 168°; C4 on C5 equatorial; C6 on C5 axial; C3 on C13 equatorial | 7.02 |